**Computed geometry and vibrations (gas phase, Å, at the energy minimum)**

**CC(=O)Nc1[nH]cc(Cl)c1N, C6H8ClN3O**

Frequencies (harmonic, cm-1): 49, 67, 82, 132, 170, 201, 216, 264, 273, 328, 338, 459, 517, 551, 585, 638, 644, 676, 687, 695, 726, 823, 872, 953, 1018, 1036, 1060, 1084, 1201, 1228, 1246, 1262, 1366, 1399, 1411, 1479, 1488, 1511, 1558, 1560, 1657, 1699, 1726, 3060, 3145, 3151, 3291, 3507, 3578, 3619, 3626
Zero-point energy: 91.4 kcal/mol
Entropy at 298.15 K (vibrations below 60 cm^-1 counted as 60): 440.8 J/(mol K)
Rotational constants (GHz): 2.616, 0.485, 0.411

19
C6H8ClN3O
N 0.0851 0.9801 -1.3434
C 1.9183 0.0424 0.7408
N -2.2821 -1.0166 0.4702
C 2.6686 -0.5569 1.9000
H -2.6492 -1.8341 0.0014
H 0.1872 -0.9082 1.3321
H 1.0248 1.3308 -1.4352
N 0.6053 -0.2945 0.6529
H 3.0168 0.2512 2.5395
C -2.0603 0.5279 -1.5960
Cl -3.6686 0.4837 -2.1872
C -1.0109 1.2253 -2.1356
O 2.4575 0.7878 -0.0660
H 3.5425 -1.0750 1.5129
H 2.0675 -1.2469 2.4873
C -1.6038 -0.1659 -0.4396
H -0.9602 1.8605 -2.9993
C -0.2707 0.1510 -0.3297
H -3.0678 -0.5427 0.8950

**CS(=O)(=O)[C@@H](CN)CO, C4H11NO3S**

Frequencies (harmonic, cm-1): 61, 137, 185, 210, 229, 253, 270, 289, 305, 335, 351, 431, 482, 523, 623, 732, 781, 799, 856, 908, 957, 978, 980, 993, 1062, 1104, 1145, 1164, 1182, 1232, 1276, 1332, 1347, 1360, 1372, 1394, 1431, 1459, 1474, 1480, 1508, 1522, 1647, 2998, 3024, 3060, 3072, 3085, 3092, 3165, 3183, 3506, 3599, 3631
Zero-point energy: 105.2 kcal/mol
Entropy at 298.15 K (vibrations below 60 cm^-1 counted as 60): 404.9 J/(mol K)
Rotational constants (GHz): 1.941, 1.280, 1.050

20
C4H11NO3S
H -1.5300 -1.7985 0.2304
C -0.4824 0.0013 0.6478
N -1.4838 0.7367 -1.4978
H 0.1104 -2.0730 0.8027
H 3.2801 0.0741 0.5853
H -1.4374 1.9063 0.3043
O 1.2188 1.3775 -0.8285
H 2.2010 -1.1453 -0.1653
H -0.5084 -0.9780 -1.6931
H -0.6727 0.0082 1.7227
C -0.4954 -1.4447 0.1509
S 1.1122 0.8274 0.4965
O 0.0028 -1.6027 -1.1542
H -0.7143 1.2915 -1.8524
C 2.3253 -0.4425 0.6530
O 1.2328 1.7098 1.6230
H -2.3368 1.0864 -1.9098
H -2.5098 0.5102 0.2983
H 2.2261 -0.9175 1.6253
C -1.5386 0.8730 -0.0392

**C=CC[C@@H]1CC[C@H]1OC, C8H14O**

Frequencies (harmonic, cm-1): 60, 66, 93, 130, 171, 198, 219, 296, 370, 418, 489, 506, 578, 674, 787, 835, 884, 929, 932, 946, 952, 1016, 1038, 1045, 1062, 1104, 1139, 1172, 1176, 1187, 1215, 1226, 1243, 1257, 1261, 1274, 1305, 1315, 1333, 1377, 1415, 1458, 1480, 1484, 1489, 1500, 1509, 1516, 1693, 2974, 2996, 3020, 3052, 3053, 3063, 3066, 3071, 3125, 3136, 3138, 3142, 3145, 3234
Zero-point energy: 128.7 kcal/mol
Entropy at 298.15 K (vibrations below 60 cm^-1 counted as 60): 415.3 J/(mol K)
Rotational constants (GHz): 3.713, 0.804, 0.703

23
C8H14O
H -1.0218 0.7466 -2.2488
C 2.1594 0.6006 -2.6203
H -2.0141 -0.3489 4.2002
H -1.4601 -1.3857 -0.0744
C -1.4184 -0.3431 -0.3900
O 1.4958 0.9889 -1.4380
H -0.8699 1.3143 2.8554
H -1.1333 -1.7023 3.3015
H 0.4730 -1.1511 1.5852
H -0.8108 -1.0081 -2.4783
C 0.2993 -0.0720 1.6029
H 1.4515 0.4424 -3.4389
H 1.1118 -0.9510 -0.8712
C -0.6687 0.2597 2.6942
H 2.8410 1.4020 -2.8886
C 0.5938 0.0089 -1.0059
H -0.3713 1.4574 0.2297
H 2.7286 -0.3216 -2.4664
H -2.3990 0.1051 -0.2589
C -0.2067 0.3775 0.2448
C -0.7336 -0.1880 -1.7684
C -1.3077 -0.6427 3.4374
H 1.2612 0.4109 1.7965

**NC(=O)[C@@H](O)/C=C/C(=O)c1ccc([N+](=O)[O-])cc1, C11H10N2O5**

Frequencies (harmonic, cm-1): 8, 18, 38, 50, 58, 73, 86, 140, 172, 217, 235, 251, 267, 308, 309, 358, 415, 435, 449, 462, 512, 517, 528, 544, 616, 635, 639, 664, 702, 712, 749, 771, 833, 853, 859, 885, 892, 925, 965, 989, 1006, 1011, 1032, 1054, 1100, 1121, 1132, 1186, 1197, 1231, 1245, 1313, 1316, 1344, 1350, 1356, 1384, 1386, 1436, 1452, 1531, 1587, 1635, 1647, 1651, 1681, 1727, 1772, 2990, 3159, 3213, 3216, 3234, 3237, 3240, 3610, 3662, 3746
Zero-point energy: 129.1 kcal/mol
Entropy at 298.15 K (vibrations below 60 cm^-1 counted as 60): 557.3 J/(mol K)
Rotational constants (GHz): 1.206, 0.139, 0.129

28
C11H10N2O5
C -2.8286 -1.7076 -1.3807
O -0.4341 1.8357 -1.1712
H -3.8874 -1.4241 -1.3230
C 2.7461 2.4052 1.4258
H -2.2846 -3.4443 -0.8558
C -0.9854 -0.3301 -0.4138
H -3.1345 -0.6755 -3.7785
O -2.5271 -2.6329 -0.3821
H 1.5641 2.8795 -0.3048
H 2.2215 -0.2696 3.4545
N -2.8968 -1.6463 -3.8407
O 4.7080 2.6778 3.2685
H -2.2477 0.3763 -1.9098
C 1.0474 0.2055 1.7032
C -0.2120 0.9357 -0.3810
O 4.1024 0.8917 4.3358
C -2.6170 -2.3817 -2.7465
C 2.0657 0.4040 2.6273
N 3.9868 1.7055 3.4319
H 0.3928 -0.6428 1.8292
O -2.2340 -3.5354 -2.7888
C 0.8715 1.0955 0.6425
H 3.4184 3.2443 1.3466
H -2.7188 -2.0477 -4.7430
C 1.7226 2.1968 0.5166
C -2.0012 -0.4629 -1.2676
C 2.8976 1.4982 2.4653
H -0.7360 -1.1506 0.2398

**NC(=O)[C@@H](O)/C=C\C(=O)c1ccc([N+](=O)[O-])cc1, C11H10N2O5**

Frequencies (harmonic, cm-1): 22, 34, 55, 62, 71, 99, 130, 132, 200, 227, 271, 298, 319, 337, 388, 392, 418, 430, 461, 465, 515, 524, 544, 561, 633, 635, 669, 688, 714, 732, 742, 758, 809, 842, 858, 869, 897, 913, 994, 1008, 1016, 1026, 1038, 1078, 1121, 1131, 1132, 1147, 1195, 1240, 1257, 1267, 1323, 1335, 1346, 1370, 1385, 1428, 1448, 1452, 1530, 1589, 1631, 1646, 1650, 1662, 1705, 1768, 3059, 3168, 3191, 3208, 3214, 3238, 3238, 3523, 3648, 3703
Zero-point energy: 129.8 kcal/mol
Entropy at 298.15 K (vibrations below 60 cm^-1 counted as 60): 540.0 J/(mol K)
Rotational constants (GHz): 1.532, 0.144, 0.136

28
C11H10N2O5
O 3.3834 -1.8487 3.7580
O -3.3100 2.8990 -4.0716
O -4.6135 1.1956 -3.7592
H 3.1896 0.0610 4.0216
H 2.1388 -3.6691 2.5273
C 2.4752 -1.7217 2.9540
H 0.3690 1.9564 -1.2339
O 2.5531 0.5936 3.5173
N -3.5888 1.8278 -3.5553
C -2.6132 1.2536 -2.6148
C -1.4543 1.9626 -2.3471
C -0.5336 1.4104 -1.4661
H -2.1523 -1.4555 -0.6637
C -0.7861 0.1768 -0.8654
C 1.9604 -0.3091 2.6256
C 2.3318 0.0760 1.2225
H 1.9595 0.4399 -0.8014
C -1.9706 -0.5072 -1.1473
C 0.1680 -0.4323 0.1085
H 0.8756 -0.3073 2.7493
N 1.8694 -2.7279 2.3081
O -0.2171 -1.3221 0.8570
H 3.3407 0.4628 1.1395
H -1.2893 2.9181 -2.8185
H -3.8129 -0.4828 -2.2741
H 1.0620 -2.5333 1.7348
C 1.5587 0.0574 0.1271
C -2.8935 0.0258 -2.0321

**C/C(=C/CC#N)C(C)C, C8H13N**

Frequencies (harmonic, cm-1): 9, 40, 106, 196, 213, 232, 236, 274, 288, 311, 354, 372, 441, 538, 546, 603, 728, 838, 900, 930, 941, 948, 976, 1009, 1053, 1065, 1126, 1142, 1189, 1227, 1276, 1319, 1335, 1365, 1399, 1406, 1417, 1425, 1474, 1487, 1494, 1495, 1506, 1513, 1520, 1720, 2295, 3033, 3036, 3038, 3055, 3061, 3098, 3109, 3114, 3116, 3118, 3126, 3130, 3158
Zero-point energy: 120.8 kcal/mol
Entropy at 298.15 K (vibrations below 60 cm^-1 counted as 60): 421.7 J/(mol K)
Rotational constants (GHz): 2.687, 0.867, 0.785

22
C8H13N
C 0.6363 -1.8850 0.5625
C 1.3422 -0.0356 -0.8872
C 1.3522 1.3323 -1.5160
C 0.5126 -0.4708 0.0679
H 2.3448 1.7789 -1.4409
H -0.3254 -2.3986 0.5245
N 0.7349 1.1885 -4.0611
C -0.7088 0.1867 2.1783
H 0.2407 0.3888 2.6737
H -1.8790 0.2258 -1.0863
H 0.6541 2.0126 -1.0350
H 2.0791 -0.7229 -1.2862
C -0.5980 0.3636 0.6654
H -1.0188 -0.8255 2.4368
C -1.9290 0.0356 -0.0150
C 1.0063 1.2629 -2.9397
H -2.7309 0.6411 0.4075
H 1.3471 -2.4470 -0.0388
H 0.9704 -1.9090 1.6002
H -2.1917 -1.0128 0.1299
H -0.3848 1.4172 0.4812
H -1.4541 0.8731 2.5786